Acidities of O=CCC=CB(O)O, calculated (gas phase, 298.15 K, from a machine-learned potential, ±1.9 kJ/mol):

ion formed: atom; deprotonation enthalpy (kJ/mol)
O=C[CH-]C=CB(O)O: C; 1410
O=CCC=CB([O-])O: O; 1463